Reaction thermochemistry (computed, isolated molecules, 298.15 K, machine-learned potential, ±0.7 kcal/mol)

| reaction | reaction enthalpy (kcal/mol) |
| --- | --- |
| FC1CCCN1 + chlorine (ClCl) -> FC1CC(Cl)CN1 + hydrogen chloride (Cl) | -29.3 |
| FC1CCCN1 + chlorine (ClCl) -> FC1(Cl)CCCN1 + hydrogen chloride (Cl) | -30.9 |
| CC(CCc1ccccc1)P(=O)(O)O + nitric acid (O[N+](=O)[O-]) -> CC(CCc1ccc([N+](=O)[O-])cc1)P(=O)(O)O + water (O) | -29.6 |
| CC(CCc1ccccc1)P(=O)(O)O + methane (C) -> CCC(C)P(=O)(O)O + toluene (Cc1ccccc1) | 4.5 |
| CC(CCc1ccccc1)P(=O)(O)O + chlorine (ClCl) -> CC(CCc1cccc(Cl)c1)P(=O)(O)O + hydrogen chloride (Cl) | -29.9 |
| CC(CCc1ccccc1)P(=O)(O)O + chlorine (ClCl) -> CC(CCc1ccc(Cl)cc1)P(=O)(O)O + hydrogen chloride (Cl) | -29.7 |
| CC(CCc1ccccc1)P(=O)(O)O + chlorine (ClCl) -> CC(Cl)(CCc1ccccc1)P(=O)(O)O + hydrogen chloride (Cl) | -27.4 |
| CC(CCc1ccccc1)P(=O)(O)O + nitric acid (O[N+](=O)[O-]) -> CC(CCc1ccccc1[N+](=O)[O-])P(=O)(O)O + water (O) | -29.8 |
| CC(CCc1ccccc1)P(=O)(O)O + chlorine (ClCl) -> CC(C(Cl)Cc1ccccc1)P(=O)(O)O + hydrogen chloride (Cl) | -31.2 |
| COC(=O)n1ccnc1 + chlorine (ClCl) -> COC(=O)n1cncc1Cl + hydrogen chloride (Cl) | -21.7 |
| COC(=O)n1ccnc1 + chlorine (ClCl) -> O=C(OCCl)n1ccnc1 + hydrogen chloride (Cl) | -27.2 |
| COC(=O)n1ccnc1 + nitric acid (O[N+](=O)[O-]) -> COC(=O)n1cncc1[N+](=O)[O-] + water (O) | -18.8 |
| COC(=O)n1ccnc1 + chlorine (ClCl) -> COC(=O)n1ccnc1Cl + hydrogen chloride (Cl) | -23.0 |
| COC(=O)n1ccnc1 + nitric acid (O[N+](=O)[O-]) -> COC(=O)n1ccnc1[N+](=O)[O-] + water (O) | -17.4 |
| COC(=O)n1ccnc1 + water (O) -> methanol (CO) + O=C(O)n1ccnc1 | 5.3 |
| CN(C)CNc1cccc(S)c1 + chlorine (ClCl) -> CN(C)CNc1cc(S)ccc1Cl + hydrogen chloride (Cl) | -30.7 |
| CN(C)CNc1cccc(S)c1 + chlorine (ClCl) -> CN(CCl)CNc1cccc(S)c1 + hydrogen chloride (Cl) | -34.8 |
| CN(C)CNc1cccc(S)c1 + nitric acid (O[N+](=O)[O-]) -> CN(C)CNc1cc(S)cc([N+](=O)[O-])c1 + water (O) | -31.1 |
| CN(C)CNc1cccc(S)c1 + chlorine (ClCl) -> CN(C)C(Cl)Nc1cccc(S)c1 + hydrogen chloride (Cl) | -35.5 |
| CN(C)CNc1cccc(S)c1 + nitric acid (O[N+](=O)[O-]) -> CN(C)CNc1ccc([N+](=O)[O-])c(S)c1 + water (O) | -29.9 |
| CN(C)CNc1cccc(S)c1 + chlorine (ClCl) -> CN(C)CNc1cccc(S)c1Cl + hydrogen chloride (Cl) | -30.2 |
| CC(=O)C1CN(C(C)C)CCO1 + methylamine (CN) -> CN=C(C)C1CN(C(C)C)CCO1 + water (O) | -0.6 |
| CC(=O)C1CN(C(C)C)CCO1 + chlorine (ClCl) -> CC(=O)C1CN(C(C)C)CC(Cl)O1 + hydrogen chloride (Cl) | -32.5 |
| CC(=O)C1CN(C(C)C)CCO1 + methane (C) -> CC1CN(C(C)C)CCO1 + acetaldehyde (CC=O) | 7.2 |
| CC(=O)C1CN(C(C)C)CCO1 + hydrogen ([H][H]) -> CC(O)C1CN(C(C)C)CCO1 | -15.8 |
| CC(=O)C1CN(C(C)C)CCO1 + chlorine (ClCl) -> CC(=O)C1CN(C(C)CCl)CCO1 + hydrogen chloride (Cl) | -27.7 |
| CC(=O)C1CN(C(C)C)CCO1 + hydrogen cyanide (C#N) -> CC(C)N1CCOC(C(C)(O)C#N)C1 | -12.4 |
| CC(=O)C1CN(C(C)C)CCO1 + water (O) -> CC(C)N1CCOC(C(C)(O)O)C1 | -7.6 |
| CC(=O)C1CN(C(C)C)CCO1 + methane (C) -> ethane (CC) + CC(C)N1CCOC(C=O)C1 | 10.5 |
| CC=NOC(=O)CCCO + hydrogen ([H][H]) -> CCNOC(=O)CCCO | -17.9 |
| CC=NOC(=O)CCCO + methane (C) -> CC=NOC(=O)CCC + methanol (CO) | 6.6 |
| CC=NOC(=O)CCCO + methane (C) -> C=NOC(=O)CCCO + ethane (CC) | 8.1 |
| CC=NOC(=O)CCCO -> C=CCC(=O)ON=CC + water (O) | 10.5 |
| CC=NOC(=O)CCCO + chlorine (ClCl) -> CC=NOC(=O)CCC(O)Cl + hydrogen chloride (Cl) | -36.0 |
| CC=NOC(=O)CCCO + chlorine (ClCl) -> CC=NOC(=O)CC(Cl)CO + hydrogen chloride (Cl) | -30.5 |
| CC=NOC(=O)CCCO -> CC=NOC(=O)CCC=O + hydrogen ([H][H]) | 16.8 |